# Isomers, computed (gas phase, 298.15 K)

## C13H14ClN (±0.2 kcal/mol)

| isomer | ΔH relative to the lowest isomer listed (kcal/mol) |
| --- | --- |
| N#Cc1ccc([C@H]2CC[C@H](CCl)C2)cc1 | 0.8 |
| N#Cc1ccc([C@H]2CC[C@@H](CCl)C2)cc1 | 0.0 |

## C7H9F3N2O (±0.2 kcal/mol)

| isomer | ΔH relative to the lowest isomer listed (kcal/mol) |
| --- | --- |
| C=C[C@H](N/C=C/C(N)=O)C(F)(F)F | 4.5 |
| C=C[C@H](N/C=C\C(N)=O)C(F)(F)F | 0.0 |

## C16H25N3O3S (±0.3 kcal/mol)

| isomer | ΔH relative to the lowest isomer listed (kcal/mol) |
| --- | --- |
| CS(=O)(=O)[C@H]1CCC[C@H]2CCN[C@@]21NCCOc1ccccn1 | 4.5 |
| CS(=O)(=O)[C@H]1CCC[C@H]2CCN[C@]21NCCOc1ccccn1 | 4.2 |
| CS(=O)(=O)[C@H]1CCC[C@@H]2CCN[C@]21NCCOc1ccccn1 | 1.9 |
| CS(=O)(=O)[C@H]1CCC[C@@H]2CCN[C@@]21NCCOc1ccccn1 | 0.0 |

## C6H11NO4 (±0.5 kcal/mol)

| isomer | ΔH relative to the lowest isomer listed (kcal/mol) |
| --- | --- |
| COC(=O)COC(=O)CCN | 12.2 |
| CC(=O)NCC(=O)OCCO | 6.6 |
| NCCC(=O)OCCC(=O)O | 0.0 |

## C5H11NO3Si (±0.5 kcal/mol)

| isomer | ΔH relative to the lowest isomer listed (kcal/mol) |
| --- | --- |
| O=C(CCCO)O/N=C/[SiH3] | 66.2 |
| CO/C(CC(=O)O)=N/C[SiH3] | 29.7 |
| CO/C(C[SiH3])=N/CC(=O)O | 24.2 |
| O=CN(C[SiH3])CCC(=O)O | 13.3 |
| O=C(O)CCC(=O)NC[SiH3] | 3.2 |
| CC(=O)C[C@H](N[SiH3])C(=O)O | 0.0 |

## C11H21NO (±0.2 kcal/mol)

| isomer | ΔH relative to the lowest isomer listed (kcal/mol) |
| --- | --- |
| CC(C)(C)[C@H]1CCCC[C@H]1C(N)=O | 0.3 |
| CC(C)(C)[C@H]1CCCC[C@@H]1C(N)=O | 0.0 |